**Enthalpies of homolysis, calculated (isolated molecules, 298.15 K, some bonds left out, ±0.5 kcal/mol)**

C=CC(C)NC(=O)c1ccccc1

bond: radicals formed | enthalpy of homolysis (kcal/mol)
- C-C: vinyl radical, [CH]=C + C[CH]NC(=O)c1ccccc1 | 93.2
- C-C: C=C[CH]NC(=O)c1ccccc1 + methyl radical, [CH3] | 69.7
- C-N: C=C[CH]C + [NH]C(=O)c1ccccc1 | 79.6
- C-N: C=CC(C)[NH] + O=[C]c1ccccc1 | 96.7
- C-C: C=CC(C)N[C]=O + phenyl radical, [c]1ccccc1 | 101.0
- C-H: [CH]=CC(C)NC(=O)c1ccccc1 + hydrogen atom, [H] | 111.0
- C-H: C=[C]C(C)NC(=O)c1ccccc1 + hydrogen atom, [H] | 108.8
- C-H: C=C[C](C)NC(=O)c1ccccc1 + hydrogen atom, [H] | 80.3
- C-H: [CH2]C(C=C)NC(=O)c1ccccc1 + hydrogen atom, [H] | 102.5
- N-H: C=CC(C)[N]C(=O)c1ccccc1 + hydrogen atom, [H] | 106.1
- C-H: C=CC(C)NC(=O)c1[c]cccc1 + hydrogen atom, [H] | 110.7
- C-H: C=CC(C)NC(=O)c1c[c]ccc1 + hydrogen atom, [H] | 112.9
- C-H: C=CC(C)NC(=O)c1cc[c]cc1 + hydrogen atom, [H] | 112.8

CC(=O)C(NC=NO)c1nnsn1

- C-C: methyl radical, [CH3] + O=[C]C(NC=NO)c1nnsn1 | 87.8
- C-C: acetyl radical, C[C]=O + ON=CN[CH]c1nnsn1 | 62.8
- C-N: CC(=O)[CH]c1nnsn1 + [NH]C=NO | 58.4
- C-N: CC(=O)C([NH])c1nnsn1 + [CH]=NO | 99.6
- N-O: CC(=O)C(NC=[N])c1nnsn1 + hydroxyl radical, [OH] | 63.1
- C-H: [CH2]C(=O)C(NC=NO)c1nnsn1 + hydrogen atom, [H] | 95.9
- C-H: CC(=O)[C](NC=NO)c1nnsn1 + hydrogen atom, [H] | 79.1
- N-H: CC(=O)C([N]C=NO)c1nnsn1 + hydrogen atom, [H] | 92.0
- C-H: CC(=O)C(N[C]=NO)c1nnsn1 + hydrogen atom, [H] | 106.3
- O-H: CC(=O)C(NC=N[O])c1nnsn1 + hydrogen atom, [H] | 89.3

C#CCBS(C)=O

- C-C: [C]#C + [CH2]BS(C)=O | 114.4
- C-B: C#C[CH2] + [BH]S(C)=O | 92.6
- C-S: C#CCB[S]=O + methyl radical, [CH3] | 49.2
- B-H: C#CC[B]S(C)=O + hydrogen atom, [H] | 104.6
- C-H: C#CCBS([CH2])=O + hydrogen atom, [H] | 95.4

CC#CCO[SiH2]Cl

- C-C: methyl radical, [CH3] + [C]#CCO[SiH2]Cl | 126.7
- C-C: [C]#CC + [CH2]O[SiH2]Cl | 120.6
- C-O: [CH2]C#CC + [O][SiH2]Cl | 84.1
- O-Si: CC#CC[O] + [SiH2]Cl | 118.4
- Cl-Si: CC#CCO[SiH2] + chlorine atom, [Cl] | 116.1
- C-H: [CH2]C#CCO[SiH2]Cl + hydrogen atom, [H] | 91.4
- C-H: CC#C[CH]O[SiH2]Cl + hydrogen atom, [H] | 85.5
- Si-H: CC#CCO[SiH]Cl + hydrogen atom, [H] | 94.4

CC(=O)OCOC(=O)C(N)S(C)(=O)=O

- C-C: methyl radical, [CH3] + CS(=O)(=O)C(N)C(=O)OCO[C]=O | 96.9
- C-O: acetyl radical, C[C]=O + CS(=O)(=O)C(N)C(=O)OC[O] | 98.3
- C-O: CC([O])=O + [CH2]OC(=O)C(N)S(C)(=O)=O | 91.7
- C-O: [CH2]OC(C)=O + CS(=O)(=O)C(N)C([O])=O | 94.3
- C-O: CC(=O)OC[O] + CS(=O)(=O)C(N)[C]=O | 99.6
- C-C: CC(=O)OCO[C]=O + CS(=O)(=O)[CH]N | 82.5
- C-N: CC(=O)OCOC(=O)[CH]S(C)(=O)=O + amino radical, [NH2] | 88.8
- C-S: CC(=O)OCOC(=O)[CH]N + C[S](=O)=O | 51.7
- C-H: [CH2]C(=O)OCOC(=O)C(N)S(C)(=O)=O + hydrogen atom, [H] | 99.4
- C-H: CC(=O)O[CH]OC(=O)C(N)S(C)(=O)=O + hydrogen atom, [H] | 102.7
- C-H: CC(=O)OCOC(=O)[C](N)S(C)(=O)=O + hydrogen atom, [H] | 80.7
- N-H: CC(=O)OCOC(=O)C([NH])S(C)(=O)=O + hydrogen atom, [H] | 104.3
- C-H: [CH2]S(=O)(=O)C(N)C(=O)OCOC(C)=O + hydrogen atom, [H] | 104.6

OCNCCc1ccccc1

- C-O: hydroxyl radical, [OH] + [CH2]NCCc1ccccc1 | 91.0
- C-N: [CH2]O + [NH]CCc1ccccc1 | 85.2
- C-N: [NH]CO + [CH2]Cc1ccccc1 | 84.8
- C-C: [CH2]NCO + benzyl radical, [CH2]c1ccccc1 | 70.4
- C-C: [CH2]CNCO + phenyl radical, [c]1ccccc1 | 103.7
- O-H: [O]CNCCc1ccccc1 + hydrogen atom, [H] | 104.9
- C-H: O[CH]NCCc1ccccc1 + hydrogen atom, [H] | 94.5
- N-H: OC[N]CCc1ccccc1 + hydrogen atom, [H] | 96.4
- C-H: OCN[CH]Cc1ccccc1 + hydrogen atom, [H] | 92.7
- C-H: OCNC[CH]c1ccccc1 + hydrogen atom, [H] | 89.1
- C-H: OCNCCc1[c]cccc1 + hydrogen atom, [H] | 112.6
- C-H: OCNCCc1c[c]ccc1 + hydrogen atom, [H] | 112.5
- C-H: OCNCCc1cc[c]cc1 + hydrogen atom, [H] | 112.9

OB(O)N1CCCCCC1

- B-O: hydroxyl radical, [OH] + O[B]N1CCCCCC1 | 143.9
- B-N: O[B]O + C1CCC[N]CC1 | 118.8
- O-H: [O]B(O)N1CCCCCC1 + hydrogen atom, [H] | 113.3
- C-H: OB(O)N1[CH]CCCCC1 + hydrogen atom, [H] | 89.9
- C-H: OB(O)N1C[CH]CCCC1 + hydrogen atom, [H] | 96.3
- C-H: OB(O)N1CC[CH]CCC1 + hydrogen atom, [H] | 98.3

O=C(O)C1CN1CF

- C-O: O=[C]C1CN1CF + hydroxyl radical, [OH] | 109.6
- C-C: O=[C]O + FCN1[CH]C1 | 97.9
- C-N: O=C(O)C1C[N]1 + [CH2]F | 85.6
- C-F: [CH2]N1CC1C(=O)O + fluorine atom, [F] | 112.8
- O-H: [O]C(=O)C1CN1CF + hydrogen atom, [H] | 110.2
- C-H: O=C(O)[C]1CN1CF + hydrogen atom, [H] | 102.2
- C-H: O=C(O)C1[CH]N1CF + hydrogen atom, [H] | 107.4
- C-H: O=C(O)C1CN1[CH]F + hydrogen atom, [H] | 99.6